Reaction enthalpies from bond strengths, computed (gas phase, 298.15 K, bond dissociation enthalpies in kcal/mol, ±0.5 kcal/mol)

CC(=NO)C(F)(F)F + ammonia, N → CC(N)=NO + fluoroform, FC(F)F; broken C-C in CC(=NO)C(F)(F)F 100.1, N-H in ammonia, N 107.2; formed C-N in CC(N)=NO 103.6, C-H in fluoroform, FC(F)F 106.6; ΔH 207.3 - 210.2 = -2.9 kcal/mol